Conformers (computed, gas phase, atoms numbered as in the SMILES, hydrogens last, machine-learned potential, ±0.4 kJ/mol):

Cc1cccc(C)c1[Si](C)(C)CNCc1ncn[nH]1

conformer  shape                                                                                                        energy above the lowest (kJ/mol)
1          C6-C8-Si9-C10 45°; C8-Si9-C12-N13 -70°; Si9-C12-N13-C14 75°; C12-N13-C14-C15 54°; N13-C14-C15-N16 57°        0.0
2          C6-C8-Si9-C10 178°; C8-Si9-C12-N13 -15°; Si9-C12-N13-C14 -72°; C12-N13-C14-C15 163°; N13-C14-C15-N16 135°    3.3
3          C6-C8-Si9-C10 -42°; C8-Si9-C12-N13 49°; Si9-C12-N13-C14 -178°; C12-N13-C14-C15 -174°; N13-C14-C15-N16 -157°  6.1
4          C6-C8-Si9-C10 -13°; C8-Si9-C12-N13 168°; Si9-C12-N13-C14 174°; C12-N13-C14-C15 -78°; N13-C14-C15-N16 155°    10.0
5          C6-C8-Si9-C10 162°; C8-Si9-C12-N13 -53°; Si9-C12-N13-C14 91°; C12-N13-C14-C15 -171°; N13-C14-C15-N16 -157°   10.6

Cc1cccc(/C=C/[C@@H]2NCNc3nnccc32)c1

conformer  shape                                  energy above the lowest (kJ/mol)
1          C5-C6-C7-C8 -13°; C7-C8-C9-N10 123°    0.0
2          C5-C6-C7-C8 -179°; C7-C8-C9-N10 121°   0.1
3          C5-C6-C7-C8 -178°; C7-C8-C9-N10 -116°  3.1
4          C5-C6-C7-C8 8°; C7-C8-C9-N10 -121°     3.3
5          C5-C6-C7-C8 13°; C7-C8-C9-N10 -117°    3.3

Cc1cccc(/C=C/c2cc3cc(O)ncc3c(B(O)O)n2)n1

conformer  shape                                                                                                                                     energy above the lowest (kJ/mol)
1          C5-C6-C7-C8 -179°; C7-C8-C9-C10 -178°; C12-C13-O14-H34 180°; C17-C18-B19-O20 -179°; C18-B19-O20-H36 0°; hydrogen bond O20-H···N22 2.10 Å  0.0
2          C5-C6-C7-C8 0°; C7-C8-C9-C10 179°; C12-C13-O14-H34 -180°; C17-C18-B19-O20 0°; C18-B19-O20-H36 -180°; hydrogen bond O21-H···N22 2.12 Å     5.7

Cc1cccc(/C=C\c2cc3cccnc3[nH]2)c1

conformer  shape                                  energy above the lowest (kJ/mol)
1          C5-C6-C7-C8 -134°; C7-C8-C9-C10 -169°  0.0
2          C5-C6-C7-C8 138°; C7-C8-C9-C10 167°    0.3
3          C5-C6-C7-C8 -50°; C7-C8-C9-C10 172°    0.9
4          C5-C6-C7-C8 50°; C7-C8-C9-C10 -171°    1.0
5          C5-C6-C7-C8 133°; C7-C8-C9-C10 -20°    10.2

Cc1cccc(/C=N\[C@@H]2CCCCN2C#N)c1C(=O)O

conformer  shape                                                                                                              energy above the lowest (kJ/mol)
1          C5-C6-C7-N8 115°; C7-N8-C9-C10 -109°; C6-C17-C18-O19 121°; C17-C18-O20-H37 162°; hydrogen bond O20-H···N16 2.07 Å  0.0
2          C5-C6-C7-N8 90°; C7-N8-C9-C10 -164°; C6-C17-C18-O19 -28°; C17-C18-O20-H37 179°                                     12.4
3          C5-C6-C7-N8 119°; C7-N8-C9-C10 -123°; C6-C17-C18-O19 134°; C17-C18-O20-H37 172°                                    16.1
4          C5-C6-C7-N8 -49°; C7-N8-C9-C10 100°; C6-C17-C18-O19 104°; C17-C18-O20-H37 1°; hydrogen bond O20-H···N16 1.89 Å     23.2

Cc1cccc(/C=N/O)c1

conformer  shape                                 energy above the lowest (kJ/mol)
1          C5-C6-C7-N8 179°; C7-N8-O9-H18 -180°  0.0
2          C5-C6-C7-N8 -1°; C7-N8-O9-H18 180°    0.2